Computed enthalpies of isomers (isolated molecules, 298.15 K)

C7H9NO3 (±0.9 kJ/mol):

isomer	relative enthalpy (kJ/mol)
CC(=O)/C=C/C(=O)CC(N)=O	0
CC(=O)/C=C\C(=O)CC(N)=O	12

C9H18O2 (±0.9 kJ/mol):

isomer	relative enthalpy (kJ/mol)
CC(C)(C)/C=C/OCCCO	0
CC(C)(C)/C=C\OCCCO	9

C10H13F3N4O3 (±4 kJ/mol):

isomer	relative enthalpy (kJ/mol)
CO[C@H]1[C@H](NC(=O)Nc2c[nH]cn2)C[C@@H]1OC(F)(F)F	0
CC(C)(C)[C@H](Oc1c(N)nnnc1C(F)(F)F)C(=O)O	93
Cc1nc(OC(F)(F)F)c(N(O)C(=O)[C@H]2CCCN2)[nH]1	106
C[C@]1(/C=N/O)[C@H](Oc2nnno2)CC[C@@H](F)[C@H]1C(F)F	354
Cc1c([C@H]([C@@H]2C[C@@H]2NN)C(F)(F)F)noc1N(O)C=O	414

C8H13OP (±1.9 kJ/mol):

isomer	relative enthalpy (kJ/mol)
Cc1coc(C)c1P(C)C	0
CCc1ccc(P(C)C)o1	5
C=C/C=C(\C)C(=O)P(C)C	71
CC(=O)C1=C[C@H](P(C)C)C1	100
CC(=O)CCC#CP(C)C	106